Conformers, computed (gas phase, atoms numbered as in the SMILES, hydrogens last, ±0.4 kJ/mol)

C/C(=C/O)CO:

| conformer | shape | energy above the lowest (kJ/mol) |
| --- | --- | --- |
| 1 | C2-C3-O4-H11 -7°; C1-C2-C5-O6 -151°; C2-C5-O6-H14 65°; hydrogen bond O4-H···O6 1.90 Å | 0.0 |
| 2 | C2-C3-O4-H11 0°; C1-C2-C5-O6 -179°; C2-C5-O6-H14 178°; hydrogen bond O4-H···O6 1.83 Å | 2.0 |
| 3 | C2-C3-O4-H11 179°; C1-C2-C5-O6 -64°; C2-C5-O6-H14 -62° | 12.3 |
| 4 | C2-C3-O4-H11 2°; C1-C2-C5-O6 -66°; C2-C5-O6-H14 -50° | 12.5 |
| 5 | C2-C3-O4-H11 -173°; C1-C2-C5-O6 -53°; C2-C5-O6-H14 179° | 16.6 |

C/C(=C/O)Cc1ccccc1:

| conformer | shape | energy above the lowest (kJ/mol) |
| --- | --- | --- |
| 1 | C2-C3-O4-H16 0°; C1-C2-C5-C6 -72°; C2-C5-C6-C7 -49° | 0.0 |
| 2 | C2-C3-O4-H16 -174°; C1-C2-C5-C6 70°; C2-C5-C6-C7 -109° | 0.3 |
| 3 | C2-C3-O4-H16 0°; C1-C2-C5-C6 180°; C2-C5-C6-C7 -89° | 0.9 |

C/C(=C\O)Cc1ccccc1:

| conformer | shape | energy above the lowest (kJ/mol) |
| --- | --- | --- |
| 1 | C2-C3-O4-H16 0°; C1-C2-C5-C6 -62°; C2-C5-C6-C7 -58° | 0.0 |
| 2 | C2-C3-O4-H16 1°; C1-C2-C5-C6 63°; C2-C5-C6-C7 -134° | 0.3 |
| 3 | C2-C3-O4-H16 -178°; C1-C2-C5-C6 -62°; C2-C5-C6-C7 -68° | 2.4 |
| 4 | C2-C3-O4-H16 180°; C1-C2-C5-C6 180°; C2-C5-C6-C7 89° | 2.9 |

C/C(=C/O)c1ccncc1:

| conformer | shape | energy above the lowest (kJ/mol) |
| --- | --- | --- |
| 1 | C2-C3-O4-H15 4°; C1-C2-C5-C6 -135° | 0.0 |
| 2 | C2-C3-O4-H15 179°; C1-C2-C5-C6 -175° | 5.1 |

C/C(=C\OC(F)(F)F)C1CC1:

| conformer | shape | energy above the lowest (kJ/mol) |
| --- | --- | --- |
| 1 | C2-C3-O4-C5 159°; C3-O4-C5-F6 -180°; C1-C2-C9-C10 -81° | 0.0 |
| 2 | C2-C3-O4-C5 -175°; C3-O4-C5-F6 -61°; C1-C2-C9-C10 -152° | 0.3 |
| 3 | C2-C3-O4-C5 176°; C3-O4-C5-F6 -60°; C1-C2-C9-C10 -143° | 8.7 |

C/C(=C/OC(F)(F)F)OC(F)(F)F:

| conformer | shape | energy above the lowest (kJ/mol) |
| --- | --- | --- |
| 1 | C2-C3-O4-C5 -166°; C3-O4-C5-F6 180°; C1-C2-O9-C10 -89°; C2-O9-C10-F11 -57° | 0.0 |
| 2 | C2-C3-O4-C5 167°; C3-O4-C5-F6 180°; C1-C2-O9-C10 -51°; C2-O9-C10-F11 -165° | 0.5 |
| 3 | C2-C3-O4-C5 138°; C3-O4-C5-F6 -180°; C1-C2-O9-C10 176°; C2-O9-C10-F11 -175° | 8.1 |
| 4 | C2-C3-O4-C5 0°; C3-O4-C5-F6 -60°; C1-C2-O9-C10 -58°; C2-O9-C10-F11 78° | 15.7 |